# Computed bond dissociation enthalpies (gas phase, 298.15 K, some bonds left out, ±2 kJ/mol)

## C=CC=CC(=O)CC#N

bond	radicals formed	bond dissociation enthalpy (kJ/mol)
C-C	C=CC=C[C]=O + [CH2]C#N	311.2
C-H	C=CC=CC(=O)[CH]C#N + [H]	371.5
C-H	C=[C]C=CC(=O)CC#N + [H]	404.7
C-C	[CH]=CC=C + N#CC[C]=O	418.8
C-H	C=C[C]=CC(=O)CC#N + [H]	423.1
C-H	C=CC=[C]C(=O)CC#N + [H]	464.6
C-C	[CH2]C(=O)C=CC=C + [C]#N	469.5
C-H	[CH]=CC=CC(=O)CC#N + [H]	469.5
C-C	[CH]=C + [CH]=CC(=O)CC#N	490.4

## C=CC=CC(=O)COC

bond	radicals formed	bond dissociation enthalpy (kJ/mol)
C-O	[CH2]C(=O)C=CC=C + C[O]	324.9
C-C	C=CC=C[C]=O + [CH2]OC	327.7
C-O	C=CC=CC(=O)C[O] + [CH3]	347.2
C-H	C=CC=CC(=O)[CH]OC + [H]	349.5
C-H	[CH2]OCC(=O)C=CC=C + [H]	404.3
C-H	C=[C]C=CC(=O)COC + [H]	404.6
C-C	[CH]=CC=C + COC[C]=O	407.0
C-H	C=C[C]=CC(=O)COC + [H]	431.3
C-H	C=CC=[C]C(=O)COC + [H]	464.1
C-H	[CH]=CC=CC(=O)COC + [H]	470.8
C-C	[CH]=C + [CH]=CC(=O)COC	489.7

## C=CC=CC(=O)Cl

bond	radicals formed	bond dissociation enthalpy (kJ/mol)
C-Cl	C=CC=C[C]=O + [Cl]	350.1
C-H	C=[C]C=CC(=O)Cl + [H]	410.5
C-C	[CH]=CC=C + O=[C]Cl	419.5
C-H	C=C[C]=CC(=O)Cl + [H]	431.0
C-H	[CH]=CC=CC(=O)Cl + [H]	469.6
C-H	C=CC=[C]C(=O)Cl + [H]	471.8
C-C	[CH]=C + [CH]=CC(=O)Cl	494.5

## C=CC=CC(=O)F

bond	radicals formed	bond dissociation enthalpy (kJ/mol)
C-H	C=[C]C=CC(=O)F + [H]	412.4
C-H	C=C[C]=CC(=O)F + [H]	433.6
C-C	[CH]=CC=C + O=[C]F	459.3
C-H	[CH]=CC=CC(=O)F + [H]	469.5
C-H	C=CC=[C]C(=O)F + [H]	477.4
C-C	[CH]=C + [CH]=CC(=O)F	495.5
C-F	C=CC=C[C]=O + [F]	505.1

## C=CC=CC(=O)N(C)C

bond	radicals formed	bond dissociation enthalpy (kJ/mol)
C-N	C=CC=CC(=O)[N]C + [CH3]	362.9
C-N	C=CC=C[C]=O + C[N]C	370.5
C-H	[CH2]N(C)C(=O)C=CC=C + [H]	383.5
C-C	[CH]=CC=C + CN(C)[C]=O	407.4
C-H	C=[C]C=CC(=O)N(C)C + [H]	411.7
C-H	C=C[C]=CC(=O)N(C)C + [H]	429.5
C-H	C=CC=[C]C(=O)N(C)C + [H]	451.0
C-H	[CH]=CC=CC(=O)N(C)C + [H]	469.1
C-C	[CH]=C + [CH]=CC(=O)N(C)C	493.0

## C=CC=CC(=O)S(C)=O

bond	radicals formed	bond dissociation enthalpy (kJ/mol)
C-S	C=CC=C[C]=O + C[S]=O	187.6
C-S	C=CC=CC(=O)[S]=O + [CH3]	219.5
C-H	C=[C]C=CC(=O)S(C)=O + [H]	404.2
C-H	[CH2]S(=O)C(=O)C=CC=C + [H]	420.3
C-H	C=C[C]=CC(=O)S(C)=O + [H]	433.9
C-H	C=CC=[C]C(=O)S(C)=O + [H]	458.7
C-H	[CH]=CC=CC(=O)S(C)=O + [H]	469.4
C-C	[CH]=C + [CH]=CC(=O)S(C)=O	490.6